**Calculated bond dissociation enthalpies (isolated molecules, 298.15 K, some bonds left out, ±0.5 kcal/mol)**

**O=C(O)C=CCOO**

bond: radicals formed | bond dissociation enthalpy (kcal/mol)
- C-O: O=[C]C=CCOO + [OH] (hydroxyl radical) | 108.9
- C-C: O=[C]O + [CH]=CCOO | 105.0
- C-O: [CH2]C=CC(=O)O + [O]O | 52.3
- O-O: [O]CC=CC(=O)O + [OH] (hydroxyl radical) | 43.9
- O-H: [O]C(=O)C=CCOO + [H] (hydrogen atom) | 109.5
- C-H: O=C(O)[C]=CCOO + [H] (hydrogen atom) | 113.0
- C-H: O=C(O)C=[C]COO + [H] (hydrogen atom) | 111.0
- C-H: O=C(O)C=C[CH]OO + [H] (hydrogen atom) | 79.7
- O-H: [O]OCC=CC(=O)O + [H] (hydrogen atom) | 86.3

**CC(O)=CS(C)(=O)=O**

- C-C: [CH3] (methyl radical) + CS(=O)(=O)C=[C]O | 103.9
- C-O: C[C]=CS(C)(=O)=O + [OH] (hydroxyl radical) | 115.3
- C-S: [CH]=C(C)O + C[S](=O)=O | 90.5
- C-S: CC(O)=C[S](=O)=O + [CH3] (methyl radical) | 72.4
- C-H: [CH2]C(O)=CS(C)(=O)=O + [H] (hydrogen atom) | 92.9
- O-H: CC([O])=CS(C)(=O)=O + [H] (hydrogen atom) | 95.7
- C-H: CC(O)=[C]S(C)(=O)=O + [H] (hydrogen atom) | 115.4
- C-H: [CH2]S(=O)(=O)C=C(C)O + [H] (hydrogen atom) | 103.6